Computed conformers (isolated molecules, atoms numbered as in the SMILES, hydrogens last, machine-learned potential, ±0.4 kJ/mol):

**CO[C@]12CCCC[C@]1(O)[C@@H]([C@H](C)n1ncnn1)CSCC2**

conformer	shape	relative energy (kJ/mol)
1	C1-O2-C3-C4 -59°; C7-C8-O9-H33 -62°; C8-C10-C11-C12 -158°; C10-C11-N13-N14 152°; O2 on C3 axial; C21 on C3 equatorial; O9 on C8 axial; C10 on C8 equatorial; hydrogen bond O9-H···N17 2.12 Å	0.00
2	C1-O2-C3-C4 -50°; C7-C8-O9-H33 -177°; C8-C10-C11-C12 -163°; C10-C11-N13-N14 64°; O2 on C3 axial; C21 on C3 equatorial; O9 on C8 axial; C10 on C8 equatorial	0.27
3	C1-O2-C3-C4 -59°; C7-C8-O9-H33 -61°; C8-C10-C11-C12 -155°; C10-C11-N13-N14 -45°; O2 on C3 axial; C21 on C3 equatorial; O9 on C8 axial; C10 on C8 equatorial; hydrogen bond O9-H···N14 2.13 Å	0.84
4	C1-O2-C3-C4 -56°; C7-C8-O9-H33 34°; C8-C10-C11-C12 57°; C10-C11-N13-N14 -54°; O2 on C3 axial; C21 on C3 equatorial; O9 on C8 axial; C10 on C8 equatorial	7.23
5	C1-O2-C3-C4 -56°; C7-C8-O9-H33 -41°; C8-C10-C11-C12 57°; C10-C11-N13-N14 129°; O2 on C3 axial; C21 on C3 equatorial; O9 on C8 axial; C10 on C8 equatorial	11.43

**CO[C@]12CCCC[C@]1(O)[C@@H]([C@@H](C)n1ncnn1)CSCC2**

conformer	shape	relative energy (kJ/mol)
1	C1-O2-C3-C4 -52°; C7-C8-O9-H33 180°; C8-C10-C11-C12 164°; C10-C11-N13-N14 138°; O2 on C3 axial; C21 on C3 equatorial; O9 on C8 axial; C10 on C8 equatorial	0.00
2	C1-O2-C3-C4 -54°; C7-C8-O9-H33 -154°; C8-C10-C11-C12 141°; C10-C11-N13-N14 -53°; O2 on C3 axial; C21 on C3 equatorial; O9 on C8 axial; C10 on C8 equatorial	2.03
3	C1-O2-C3-C4 -56°; C7-C8-O9-H33 36°; C8-C10-C11-C12 97°; C10-C11-N13-N14 -72°; O2 on C3 axial; C21 on C3 equatorial; O9 on C8 axial; C10 on C8 equatorial	13.11
4	C1-O2-C3-C4 -59°; C7-C8-O9-H33 180°; C8-C10-C11-C12 168°; C10-C11-N13-N14 -51°	20.13

**CO[C@]12CCCC[C@H]1[C@H](Cc1cccc3c1CCCC3)SCC2**

conformer	shape	relative energy (kJ/mol)
1	C1-O2-C3-C4 -62°; C8-C9-C10-C11 62°; C9-C10-C11-C12 -100°; O2 on C3 equatorial; C23 on C3 axial; C9 on C8 equatorial; O2 on C3 axial; C4 on C3 equatorial; C7 on C8 axial; C10 on C9 axial	0.00
2	C1-O2-C3-C4 -61°; C8-C9-C10-C11 164°; C9-C10-C11-C12 -73°; O2 on C3 equatorial; C23 on C3 axial; C9 on C8 equatorial; O2 on C3 axial; C4 on C3 equatorial; C7 on C8 axial; C10 on C9 axial	3.37
3	C1-O2-C3-C4 -61°; C8-C9-C10-C11 62°; C9-C10-C11-C12 -101°; O2 on C3 equatorial; C23 on C3 axial; C9 on C8 equatorial; O2 on C3 axial; C4 on C3 equatorial; C7 on C8 axial; C10 on C9 axial	7.02
4	C1-O2-C3-C4 -60°; C8-C9-C10-C11 61°; C9-C10-C11-C12 -103°; O2 on C3 equatorial; C23 on C3 axial; C9 on C8 equatorial; O2 on C3 axial; C4 on C3 equatorial; C7 on C8 axial; C10 on C9 axial	7.44

**CO[C@]12CCCC[C@@H]1[C@H](Cc1cccc3c1CCCC3)SCC2**

conformer	shape	relative energy (kJ/mol)
1	C1-O2-C3-C4 -60°; C8-C9-C10-C11 168°; C9-C10-C11-C12 -76°	0.00
2	C1-O2-C3-C4 -63°; C8-C9-C10-C11 161°; C9-C10-C11-C12 -73°	0.01
3	C1-O2-C3-C4 -64°; C8-C9-C10-C11 159°; C9-C10-C11-C12 98°	1.03
4	C1-O2-C3-C4 -62°; C8-C9-C10-C11 61°; C9-C10-C11-C12 -109°	3.45
5	C1-O2-C3-C4 -72°; C8-C9-C10-C11 -169°; C9-C10-C11-C12 112°	8.32

**CO[C@]12CCCC[C@H]1CCC2**

conformer	shape	relative energy (kJ/mol)
1	C1-O2-C3-C4 -62°; O2 on C3 axial; C11 on C3 equatorial; C9 on C8 axial	0.00
2	C1-O2-C3-C4 -55°; O2 on C3 equatorial; C11 on C3 axial; C9 on C8 equatorial	0.04
3	C1-O2-C3-C4 64°; O2 on C3 equatorial; C11 on C3 axial; C9 on C8 equatorial	2.08
4	C1-O2-C3-C4 168°; O2 on C3 axial; C11 on C3 equatorial; C9 on C8 axial	3.54
5	C1-O2-C3-C4 -55°	10.25

**CO[C@]12CCCC[C@@H]1CCC2**

conformer	shape	relative energy (kJ/mol)
1	C1-O2-C3-C4 -58°; O2 on C3 axial; C11 on C3 equatorial; C9 on C8 equatorial	0.00
2	C1-O2-C3-C4 -176°; O2 on C3 axial; C11 on C3 equatorial; C9 on C8 equatorial	17.33
3	C1-O2-C3-C4 -77°	24.31
4	C1-O2-C3-C4 22°; O2 on C3 axial; C11 on C3 equatorial; C9 on C8 equatorial	27.52
5	C1-O2-C3-C4 84°; O2 on C3 axial; C11 on C3 equatorial; C9 on C8 equatorial	31.89